## Enthalpies of homolysis of CC(=O)CCC(O)(O)O, computed (gas phase, 298.15 K, ±2 kJ/mol)

bond: radicals formed; enthalpy of homolysis (kJ/mol)
- C-C: [CH3] + O=[C]CCC(O)(O)O; 365
- C-C: C[C]=O + [CH2]CC(O)(O)O; 363
- C-C: [CH2]C(C)=O + [CH2]C(O)(O)O; 377
- C-C: [CH2]CC(C)=O + O[C](O)O; 393
- C-O: CC(=O)CC[C](O)O + [OH]; 432
- C-H: [CH2]C(=O)CCC(O)(O)O + [H]; 404
- C-H: CC(=O)[CH]CC(O)(O)O + [H]; 385
- C-H: CC(=O)C[CH]C(O)(O)O + [H]; 421
- O-H: CC(=O)CCC([O])(O)O + [H]; 467